## Calculated enthalpies of isomers (gas phase, 298.15 K)

### C7H14O2 (±0.018 eV)

isomer,relative enthalpy (eV)
COCC(=O)CC(C)C,0.255
C=C(C)C[C@H](CO)OC,0.806
CO[C@](C)(O)CC1CC1,0.680
C=CCC[C@H](O)COC,0.899
OC[C@H]1CC[C@H](CO)C1,0.000
CCO[C@H]1CCCOC1,0.383

### C6H8ClNO2 (±0.009 eV)

isomer,relative enthalpy (eV)
C=CO[C@H](/C=C\Cl)C(N)=O,0.012
C=CO[C@H](/C=C/Cl)C(N)=O,0.000

### C10H13NO2S (±0.03 eV)

isomer,relative enthalpy (eV)
COC(=O)c1cccc(NCSC)c1,0.127
CSc1cccc(OCNC(C)=O)c1,0.000
C=Cc1cccc(NCS(C)(=O)=O)c1,1.054
CSCNc1cccc(OC(C)=O)c1,0.116

### C7H13NO4 (±0.02 eV)

isomer,relative enthalpy (eV)
COCC[C@H](OC(C)=O)C(N)=O,0.000
CN(C)[C@H](O)CC(=O)CC(=O)O,0.379
COCCOC(=N)CCC(=O)O,0.687
CCCOC(=O)[C@H](N)C(=O)OC,0.122
CC(=O)OCC(=O)OCN(C)C,0.341